## Bond dissociation enthalpies (computed, gas phase, 298.15 K, ±2 kJ/mol)

### CN(C)c1nc(S)cc(Cc2ccccc2)n1

bond: radicals formed, bond dissociation enthalpy (kJ/mol)
C-H: CN(C)c1nc(S)[c]c(Cc2ccccc2)n1 + [H], 486
C-H: CN(C)c1nc(S)cc(Cc2cc[c]cc2)n1 + [H], 472
C-H: CN(C)c1nc(S)cc(Cc2[c]cccc2)n1 + [H], 472
C-H: CN(C)c1nc(S)cc(Cc2c[c]ccc2)n1 + [H], 471
C-N: C[N]C + Sc1cc(Cc2ccccc2)n[c]n1, 430
C-C: [CH2]c1cc(S)nc(N(C)C)n1 + [c]1ccccc1, 393
C-H: [CH2]N(C)c1nc(S)cc(Cc2ccccc2)n1 + [H], 382
S-H: CN(C)c1nc([S])cc(Cc2ccccc2)n1 + [H], 373
C-C: CN(C)c1n[c]cc(S)n1 + [CH2]c1ccccc1, 365
C-S: CN(C)c1n[c]cc(Cc2ccccc2)n1 + [SH], 356
C-H: CN(C)c1nc(S)cc([CH]c2ccccc2)n1 + [H], 356
C-N: [CH3] + C[N]c1nc(S)cc(Cc2ccccc2)n1, 349

### CC(C)(C)C1CCN(O)CC1

C-H: [CH2]C(C)(C)C1CCN(O)CC1 + [H], 425
C-H: CC(C)(C)C1[CH]CN(O)CC1 + [H], 416
C-H: CC(C)(C)[C]1CCN(O)CC1 + [H], 408
C-H: CC(C)(C)C1C[CH]N(O)CC1 + [H], 399
C-C: [CH3] + C[C](C)C1CCN(O)CC1, 359
C-C: C[C](C)C + ON1CC[CH]CC1, 351
O-H: CC(C)(C)C1CCN([O])CC1 + [H], 313
N-O: CC(C)(C)C1CC[N]CC1 + [OH], 266